Vibrations, computed (isolated molecules, harmonic)

**CS(=O)(=O)/C=N\CF, C3H6FNO2S**

Harmonic vibrations (cm^-1): 17, 120, 162, 188, 206, 244, 324, 342, 439, 497, 517, 628, 735, 767, 855, 969, 974, 982, 1087, 1104, 1182, 1291, 1342, 1354, 1385, 1426, 1459, 1461, 1484, 1712, 3060, 3082, 3115, 3148, 3165, 3177
Zero-point energy: 62.9 kcal/mol
Entropy at 298.15 K (vibrations below 60 cm^-1 counted as 60): 385.5 J/(mol K)
Rotational constants (GHz): 3.957, 0.946, 0.921

**CS(=O)(=O)/C=N/Cc1ccc(C#N)cc1, C10H10N2O2S**

Harmonic vibrations (cm^-1): 12, 21, 35, 87, 104, 137, 164, 194, 204, 246, 302, 315, 328, 392, 398, 406, 428, 477, 517, 540, 548, 577, 655, 702, 723, 755, 830, 853, 855, 892, 920, 971, 977, 977, 991, 1009, 1040, 1046, 1131, 1174, 1199, 1218, 1231, 1238, 1316, 1318, 1340, 1356, 1378, 1385, 1445, 1451, 1458, 1494, 1549, 1616, 1662, 1702, 2282, 3016, 3055, 3070, 3080, 3175, 3186, 3193, 3194, 3212, 3212
Zero-point energy: 117.2 kcal/mol
Entropy at 298.15 K (vibrations below 60 cm^-1 counted as 60): 505.7 J/(mol K)
Rotational constants (GHz): 1.443, 0.197, 0.192

**CS(=O)(=O)/C=N/Cc1ccc([N+](=O)[O-])cc1, C9H10N2O4S**

Harmonic vibrations (cm^-1): 11, 20, 32, 54, 91, 106, 149, 193, 200, 238, 262, 306, 320, 343, 376, 397, 417, 439, 479, 516, 529, 557, 640, 654, 705, 724, 762, 815, 852, 868, 872, 892, 922, 974, 977, 983, 998, 1009, 1035, 1044, 1123, 1134, 1174, 1197, 1230, 1235, 1318, 1329, 1344, 1356, 1378, 1382, 1388, 1450, 1452, 1458, 1495, 1536, 1588, 1652, 1658, 1701, 3017, 3055, 3070, 3083, 3175, 3190, 3194, 3197, 3236, 3236
Zero-point energy: 119.8 kcal/mol
Entropy at 298.15 K (vibrations below 60 cm^-1 counted as 60): 522.9 J/(mol K)
Rotational constants (GHz): 1.257, 0.166, 0.163

**CS(=O)(=O)/C=N\Cc1ccc([N+](=O)[O-])cc1, C9H10N2O4S**

Harmonic vibrations (cm^-1): 15, 33, 41, 54, 67, 130, 142, 206, 213, 244, 250, 323, 337, 355, 369, 412, 417, 477, 483, 528, 543, 582, 640, 663, 711, 724, 766, 786, 814, 852, 858, 871, 890, 968, 970, 979, 990, 1003, 1006, 1037, 1124, 1133, 1179, 1199, 1235, 1246, 1334, 1341, 1347, 1355, 1365, 1380, 1388, 1451, 1460, 1462, 1511, 1536, 1586, 1651, 1657, 1689, 3061, 3061, 3114, 3115, 3168, 3176, 3192, 3201, 3235, 3236
Zero-point energy: 120.0 kcal/mol
Entropy at 298.15 K (vibrations below 60 cm^-1 counted as 60): 520.3 J/(mol K)
Rotational constants (GHz): 1.372, 0.193, 0.179

**CS(=O)(=O)/C=N/Cc1ccncc1, C8H10N2O2S**

Harmonic vibrations (cm^-1): 17, 24, 46, 101, 153, 189, 192, 238, 272, 314, 329, 383, 389, 446, 474, 494, 546, 612, 677, 721, 744, 805, 831, 886, 893, 926, 974, 978, 980, 1006, 1009, 1010, 1068, 1093, 1112, 1172, 1227, 1244, 1250, 1265, 1320, 1352, 1360, 1376, 1386, 1446, 1450, 1458, 1492, 1533, 1612, 1648, 1702, 2994, 3051, 3070, 3093, 3172, 3175, 3177, 3191, 3194, 3199
Zero-point energy: 110.9 kcal/mol
Entropy at 298.15 K (vibrations below 60 cm^-1 counted as 60): 467.2 J/(mol K)
Rotational constants (GHz): 1.984, 0.300, 0.280

**CS(=O)(=O)/C=N\Cc1ccncc1, C8H10N2O2S**

Harmonic vibrations (cm^-1): 27, 58, 67, 116, 169, 185, 202, 235, 310, 344, 361, 383, 388, 442, 489, 512, 575, 619, 676, 732, 750, 775, 808, 843, 893, 896, 968, 972, 978, 984, 1006, 1009, 1019, 1093, 1109, 1174, 1231, 1239, 1247, 1278, 1330, 1349, 1354, 1380, 1384, 1446, 1455, 1458, 1510, 1531, 1609, 1646, 1688, 3054, 3073, 3117, 3136, 3160, 3173, 3174, 3176, 3198, 3206
Zero-point energy: 111.2 kcal/mol
Entropy at 298.15 K (vibrations below 60 cm^-1 counted as 60): 459.3 J/(mol K)
Rotational constants (GHz): 1.371, 0.498, 0.452